# Molecules in contact, computed (gas phase, best geometry found, against the relaxed molecules far apart, ±0.4 kJ/mol)

pair                                                      binding energy (kJ/mol)  closest contact
hydrogen cyanide, C#N with dimethyl sulfone, CS(C)(=O)=O  26                       H···O 2.48 Å
N#CCN with dimethyl ether, COC                            27                       H···O 2.13 Å
CC(=O)/C=C/[SiH3] with ethylene, C=C                      11                       O···H 2.91 Å
ethylene, C=C with acetone, CC(C)=O                       11                       H···O 2.80 Å
CO/C=C/C[SiH3] with hydrogen chloride, Cl                 23                       O···H 1.85 Å
C#CCC[SiH2]Br with formamide, NC=O                        33                       C···H 2.43 Å
N#C[C@@H](N)CF with dimethyl ether, COC                   28                       H···O 2.12 Å
N#C/C=N/CO with acetonitrile, CC#N                        42                       H···N 2.09 Å